Tautomeric equilibria, calculated (isolated molecules, 298.15 K, ±0.5 kcal/mol):

tautomer A: tautomer B, ΔH (A to B) (kcal/mol), ΔG (A to B) (kcal/mol)
- NCCCc1cccc(O)c1: NCCC=C1CC=CC(=O)C1, 21.6, 21.0
- NCCCc1cccc(O)c1: NCCCC1=CC(=O)C=CC1, 15.9, 15.5
- NCCCc1cccc(O)c1: NCCCC1=CC(=O)CC=C1, 16.9, 16.0
- NCCCc1cccc(O)c1: NCCC=C1C=CCC(=O)C1, 20.7, 20.1
- NCCCc1cccc(S)c1: NCCC=C1C=CCC(=S)C1, 29.7, 29.8
- NCCCc1cccc(S)c1: NCCC=C1C=CCC(S)=C1, 24.3, 24.3
- NCCCc1cccc(S)c1: NCCCC1=CC=CC(=S)C1, 24.0, 24.0
- NCCCc1cccc(S)c1: NCCC=C1CC=CC(=S)C1, 28.3, 28.8
- NCc1cccc(CCC(N)=O)c1: N=C(O)CCc1cccc(CN)c1, 12.1, 12.6
- NCc1cccc(CCC(N)=O)c1: NCc1cccc(CC=C(N)O)c1, 24.7, 24.8
- NCc1cccc(CC[N+](=O)[O-])c1: NCc1cccc(CC=[N+]([O-])O)c1, 12.2, 12.0
- Nc1cccc(CCC=O)c1: Nc1cccc(CC=CO)c1, 8.4, 8.4
- O=C(O)CCc1cccc(F)c1: OC(O)=CCc1cccc(F)c1, 25.4, 25.0
- O=CCCc1cccc(C(F)(F)F)c1: OC=CCc1cccc(C(F)(F)F)c1, 9.0, 8.7
- O=CCCc1cccc(C2CC2)c1: OC=CCc1cccc(C2CC2)c1, 8.9, 8.8
- O=CCCc1cccc(C=O)c1: O=Cc1cccc(CC=CO)c1, 9.2, 9.1
- O=CCCc1cccc(CO)c1: OC=CCc1cccc(CO)c1, 9.0, 8.9
- O=CCCc1cccc(Cl)c1: OC=CCc1cccc(Cl)c1, 9.2, 9.1
- O=CCCc1cccc(F)c1: OC=CCc1cccc(F)c1, 8.7, 8.5